Conformers, computed (gas phase, atoms numbered as in the SMILES, hydrogens last, machine-learned potential, ±0.1 kcal/mol)

CC[C@@]12CCCC[C@@H](C(=O)OC)[C@H]1C2

conformer: shape, relative energy (kcal/mol)
1: C1-C2-C3-C4 76°; C7-C8-C9-O10 -8°; C8-C9-O11-C12 177°, 0.00
2: C1-C2-C3-C4 76°; C7-C8-C9-O10 151°; C8-C9-O11-C12 -176°, 0.67
3: C1-C2-C3-C4 75°; C7-C8-C9-O10 2°; C8-C9-O11-C12 180°, 2.42
4: C1-C2-C3-C4 -41°; C7-C8-C9-O10 0°; C8-C9-O11-C12 180°, 4.36

CC[C@@]12CCCC[C@H](C(=O)OC)[C@@H]1C2

1: C1-C2-C3-C4 69°; C7-C8-C9-O10 -24°; C8-C9-O11-C12 177°, 0.00
2: C1-C2-C3-C4 -64°; C7-C8-C9-O10 108°; C8-C9-O11-C12 179°, 0.20
3: C1-C2-C3-C4 67°; C7-C8-C9-O10 -107°; C8-C9-O11-C12 -177°, 0.61
4: C1-C2-C3-C4 69°; C7-C8-C9-O10 106°; C8-C9-O11-C12 178°, 0.64
5: C1-C2-C3-C4 -62°; C7-C8-C9-O10 -23°; C8-C9-O11-C12 176°, 0.97